Bonds broken and formed, calculated (gas phase, 298.15 K, bond dissociation enthalpies in kcal/mol, from a machine-learned potential, ±0.5 kcal/mol)

OB(O)C=CC1CCC1 + hydrogen sulfide (S) → mercaptocyclobutane (SC1CCC1) + C=CB(O)O; broken C-C in OB(O)C=CC1CCC1 100.1, S-H in hydrogen sulfide (S) 90.9; formed C-S in mercaptocyclobutane (SC1CCC1) 76.6, C-H in C=CB(O)O 108.0; ΔH 191.0 - 184.6 = 6.4 kcal/mol